A distorted molecule, calculated forces (meV/Å, ±9) and positions (Å). Atoms in the order of the SMILES, hydrogens last

**O=C(O)CC1=C[C@H]1OC(F)(F)F**

Energy above the relaxed shape: 6089 meV

atom Fx Fy Fz x y z
O1 -112 -1354 1324 -1.024 -1.364 2.591
C2 10327 -1231 -6490 -1.675 -0.513 2.071
O3 -9392 2598 4060 -2.706 -0.025 2.360
C4 4715 2151 4556 -1.083 0.276 0.828
C5 3868 -6530 -3687 0.410 -0.060 0.676
C6 -8803 15505 -6515 1.457 -1.306 0.488
C7 -1683 -1254 3514 1.534 -0.091 -0.454
O8 967 -6430 3124 1.419 -0.300 -1.823
C9 -3894 1952 -6192 0.887 0.529 -2.526
F10 1236 3349 337 1.646 1.525 -2.801
F11 1042 -209 179 -0.357 0.985 -2.157
F12 -722 -175 518 0.722 -0.032 -3.778
H13 -1008 505 344 -2.949 -0.577 3.128
H14 -1857 -2415 -1573 -0.815 1.412 1.296
H15 -1192 329 -1529 -1.550 0.221 -0.094
H16 4439 -8457 6631 1.760 -1.938 1.042
H17 2068 1665 1396 2.202 0.688 -0.487